## Conformers, calculated (isolated molecules, atoms numbered as in the SMILES, hydrogens last, machine-learned potential, ±0.4 kJ/mol)

### c1ncnc(CS[C@@H]2CN[C@@H]3CCS[C@@H]32)n1

conformer,shape,relative energy (kJ/mol)
1,N4-C5-C6-S7 89°; C5-C6-S7-C8 67°; C6-S7-C8-C9 172°,0.0
2,N4-C5-C6-S7 -88°; C5-C6-S7-C8 -78°; C6-S7-C8-C9 -86°,0.2
3,N4-C5-C6-S7 93°; C5-C6-S7-C8 -73°; C6-S7-C8-C9 -85°,0.3
4,N4-C5-C6-S7 89°; C5-C6-S7-C8 66°; C6-S7-C8-C9 175°,3.6
5,N4-C5-C6-S7 103°; C5-C6-S7-C8 -86°; C6-S7-C8-C9 -174°,3.7

### c1ncnc(CS[C@@H]2CN[C@@H]3CCS[C@H]32)n1

conformer,shape,relative energy (kJ/mol)
1,N4-C5-C6-S7 93°; C5-C6-S7-C8 81°; C6-S7-C8-C9 -176°,0.0
2,N4-C5-C6-S7 91°; C5-C6-S7-C8 -70°; C6-S7-C8-C9 -63°,1.8
3,N4-C5-C6-S7 83°; C5-C6-S7-C8 66°; C6-S7-C8-C9 -87°,3.8
4,N4-C5-C6-S7 -106°; C5-C6-S7-C8 94°; C6-S7-C8-C9 68°,4.3
5,N4-C5-C6-S7 107°; C5-C6-S7-C8 -65°; C6-S7-C8-C9 81°,4.9